**Heats of reaction, calculated (isolated molecules, 298.15 K, machine-learned potential, ±0.02 eV)**

| reaction | ΔH (eV) |
| --- | --- |
| C=CC=C(C=O)CCl + O (water) = C=CC=C(C=O)CO + Cl (hydrogen chloride) | 0.191 |